Bonds broken and formed, computed (gas phase, 298.15 K, bond dissociation enthalpies in kJ/mol, ±1.9 kJ/mol):

CC(=S)OCC#N + C (methane) -> CCOC(C)=S + C#N (hydrogen cyanide): ΔH 8.4 kJ/mol
  broken: C-C in CC(=S)OCC#N 476.7, C-H in C (methane) 438.0
  formed: C-C in CCOC(C)=S 378.0, C-H in C#N (hydrogen cyanide) 528.3